A distorted molecule, calculated positions (Å), relaxed positions (Å), forces (eV/Å, ±0.009) and work on the way back, half of force times distance (eV). Atoms in the order of the SMILES, hydrogens last

N#CC/C=C/COO:

15
positions, relaxed positions, forces, work
N -2.90 -1.06 1.44 -2.90 -0.98 1.46 7.20 -1.55 -1.39 -0.08
C -1.71 -1.36 1.23 -1.81 -1.33 1.31 -12.11 3.06 2.94 0.77
C -0.50 -1.90 1.03 -0.43 -1.75 1.09 6.49 5.47 3.27 0.74
C 0.16 -1.07 -0.07 0.31 -0.86 0.13 3.18 2.70 1.73 0.70
C -0.33 0.19 -0.34 -0.21 0.17 -0.53 26.85 -10.49 0.21 1.70
C 0.64 0.98 -1.44 0.59 0.99 -1.49 -0.13 -0.55 0.45 -0.01
O 0.79 2.36 -1.13 0.64 2.36 -1.11 -0.04 0.71 0.51 0.01
O 1.70 2.52 0.17 1.50 2.44 0.06 -5.19 0.02 0.73 0.48
H -0.60 -2.79 0.73 -0.43 -2.78 0.74 -0.34 -7.38 -1.74 -0.07
H 0.22 -1.84 2.21 0.08 -1.76 2.06 -2.08 -0.27 -3.70 0.41
H 1.40 -1.19 -0.19 1.36 -1.12 -0.01 -3.71 0.00 0.08 0.08
H -1.04 0.49 -0.50 -1.24 0.44 -0.39 -23.93 9.28 -3.44 1.97
H 0.18 0.87 -2.52 0.11 1.03 -2.47 0.56 0.75 2.10 0.09
H 1.70 0.69 -1.55 1.60 0.60 -1.60 -0.66 -1.08 0.37 0.07
H 0.79 2.70 0.79 0.84 2.55 0.75 3.93 -0.66 -2.12 0.19

Sum of the work: 7.04 eV. Energy above the relaxed shape: 7.30 eV